**Deprotonation enthalpies of Cc1ncc(NC(C)(C)C)nc1CO (computed, isolated molecules, 298.15 K, ±2 kJ/mol)**

ion formed                 atom  deprotonation enthalpy (kJ/mol)
Cc1ncc([N-]C(C)(C)C)nc1CO  N     1462.0
Cc1ncc(NC(C)(C)C)nc1C[O-]  O     1548.3